Computed bonds broken and formed (isolated molecules, 298.15 K, bond dissociation enthalpies in kJ/mol, ±2 kJ/mol)

O=CC1C=COC=C1 + N → NC(=O)C1C=COC=C1 + [H][H]: ΔH -28.6 kJ/mol
  broken: C-H in O=CC1C=COC=C1 373.3, N-H in N 448.6
  formed: C-N in NC(=O)C1C=COC=C1 415.1, H-H in [H][H] 435.4

OCC1C=COC=C1 + O → OC1C=COC=C1 + CO: ΔH 50.2 kJ/mol
  broken: C-C in OCC1C=COC=C1 258.7, O-H in O 496.4
  formed: C-O in OC1C=COC=C1 303.3, C-H in CO 401.6